**Computed electron affinities of radicals (gas phase, 298.15 K, machine-learned potential, ±0.6 kcal/mol)**

| radical | anion | electron affinity (kcal/mol) |
| --- | --- | --- |
| N#Cc1ccc2ccc([O])nc2c1 | N#Cc1ccc2ccc([O-])nc2c1 | 80.6 |